**Vibrations of CCO[C@@H]1[C@@H](C(F)F)[C@H]2CCN[C@H]2CN[C@@H]1Br, C11H19BrF2N2O, calculated (isolated molecules, harmonic)**

Harmonic vibrations (cm^-1): 28, 60, 67, 77, 79, 90, 118, 144, 168, 195, 209, 244, 260, 280, 295, 342, 344, 374, 404, 437, 491, 520, 530, 584, 606, 608, 639, 673, 722, 799, 803, 831, 863, 876, 910, 920, 946, 957, 990, 1012, 1037, 1058, 1072, 1093, 1095, 1114, 1139, 1145, 1150, 1159, 1161, 1175, 1193, 1202, 1227, 1236, 1272, 1282, 1302, 1308, 1317, 1328, 1335, 1339, 1348, 1360, 1372, 1378, 1387, 1395, 1407, 1417, 1438, 1442, 1442, 1472, 1492, 1500, 1503, 1508, 1514, 1524, 1528, 2965, 2985, 3020, 3030, 3035, 3040, 3046, 3051, 3061, 3092, 3105, 3108, 3111, 3116, 3132, 3140, 3148, 3482, 3587
Zero-point energy: 807.0 kJ/mol
Entropy at 298.15 K (vibrations below 60 cm^-1 counted as 60): 555.8 J/(mol K)
Rotational constants (GHz): 0.418, 0.313, 0.243